Calculated conformers (isolated molecules, atoms numbered as in the SMILES, hydrogens last, from a machine-learned potential, ±0.4 kJ/mol):

COc1cc(C(=O)Oc2nnoc2OC(F)(F)F)nnn1

| conformer | shape | relative energy (kJ/mol) |
| --- | --- | --- |
| 1 | C1-O2-C3-C4 180°; C4-C5-C6-O7 -9°; C5-C6-O8-C9 -180°; C6-O8-C9-N10 81°; O12-C13-O14-C15 175° | 0.0 |
| 2 | C1-O2-C3-C4 -180°; C4-C5-C6-O7 -9°; C5-C6-O8-C9 -179°; C6-O8-C9-N10 118°; O12-C13-O14-C15 -44° | 1.8 |
| 3 | C1-O2-C3-C4 180°; C4-C5-C6-O7 -168°; C5-C6-O8-C9 -177°; C6-O8-C9-N10 86°; O12-C13-O14-C15 172° | 5.5 |
| 4 | C1-O2-C3-C4 -180°; C4-C5-C6-O7 -178°; C5-C6-O8-C9 -176°; C6-O8-C9-N10 123°; O12-C13-O14-C15 -47° | 5.6 |

COc1cc(C(=O)c2ccncc2Br)[nH]c1COc1nnn[nH]1

| conformer | shape | relative energy (kJ/mol) |
| --- | --- | --- |
| 1 | C1-O2-C3-C4 -1°; C4-C5-C6-O7 11°; C5-C6-C8-C9 -116°; N15-C16-C17-O18 -77°; C16-C17-O18-C19 75°; hydrogen bond N15-H···N20 2.11 Å | 0.0 |
| 2 | C1-O2-C3-C4 1°; C4-C5-C6-O7 175°; C5-C6-C8-C9 108°; N15-C16-C17-O18 -81°; C16-C17-O18-C19 77°; hydrogen bond N15-H···N20 2.23 Å | 3.7 |
| 3 | C1-O2-C3-C4 0°; C4-C5-C6-O7 1°; C5-C6-C8-C9 62°; N15-C16-C17-O18 -84°; C16-C17-O18-C19 72°; hydrogen bond N15-H···N20 2.16 Å | 6.6 |
| 4 | C1-O2-C3-C4 2°; C4-C5-C6-O7 174°; C5-C6-C8-C9 112°; N15-C16-C17-O18 74°; C16-C17-O18-C19 73° | 18.4 |
| 5 | C1-O2-C3-C4 1°; C4-C5-C6-O7 176°; C5-C6-C8-C9 114°; N15-C16-C17-O18 -76°; C16-C17-O18-C19 179° | 18.5 |

COc1cc(C(C)(C)C)ncc1[C@@H](C)[C@@H]1CCCCN1

| conformer | shape | relative energy (kJ/mol) |
| --- | --- | --- |
| 1 | C1-O2-C3-C4 0°; C4-C5-C6-C7 0°; C11-C12-C13-C14 115°; C12-C13-C15-C16 170°; C13 on C15 equatorial | 0.0 |
| 2 | C1-O2-C3-C4 -2°; C4-C5-C6-C7 -121°; C11-C12-C13-C14 -76°; C12-C13-C15-C16 175°; C13 on C15 equatorial | 1.2 |
| 3 | C1-O2-C3-C4 -3°; C4-C5-C6-C7 120°; C11-C12-C13-C14 -63°; C12-C13-C15-C16 177°; C13 on C15 equatorial | 1.4 |
| 4 | C1-O2-C3-C4 -1°; C4-C5-C6-C7 65°; C11-C12-C13-C14 117°; C12-C13-C15-C16 174°; C13 on C15 equatorial | 3.4 |
| 5 | C1-O2-C3-C4 -4°; C4-C5-C6-C7 78°; C11-C12-C13-C14 121°; C12-C13-C15-C16 44°; C13 on C15 equatorial | 14.9 |

COc1cc(C(C)(C)C)ncc1[C@@H](C)[C@H]1CCCCN1

| conformer | shape | relative energy (kJ/mol) |
| --- | --- | --- |
| 1 | C1-O2-C3-C4 -1°; C4-C5-C6-C7 -3°; C11-C12-C13-C14 109°; C12-C13-C15-C16 42°; C13 on C15 equatorial | 0.0 |
| 2 | C1-O2-C3-C4 0°; C4-C5-C6-C7 -117°; C11-C12-C13-C14 136°; C12-C13-C15-C16 -64°; C13 on C15 equatorial | 5.4 |
| 3 | C1-O2-C3-C4 0°; C4-C5-C6-C7 116°; C11-C12-C13-C14 -54°; C12-C13-C15-C16 60°; C13 on C15 axial | 6.6 |
| 4 | C1-O2-C3-C4 -2°; C4-C5-C6-C7 -122°; C11-C12-C13-C14 112°; C12-C13-C15-C16 43°; C13 on C15 axial | 6.7 |
| 5 | C1-O2-C3-C4 0°; C4-C5-C6-C7 66°; C11-C12-C13-C14 -69°; C12-C13-C15-C16 156°; C13 on C15 equatorial | 11.5 |